Reaction thermochemistry (computed, isolated molecules, 298.15 K, machine-learned potential, ±0.03 eV)

{"reaction": "C#Cc1[nH]c2c(S(C)(=O)=O)cccc2c1[N+](=O)[O-] + O -> C#Cc1cc2cccc(S(C)(=O)=O)c2[nH]1 + O[N+](=O)[O-]", "type": "reverse of the nitration of the aromatic ring with nitric acid", "heat_of_reaction_ev": 1.180}
{"reaction": "C#C + Cc1cc2cccc(S(C)(=O)=O)c2[nH]1 -> C#Cc1cc2cccc(S(C)(=O)=O)c2[nH]1 + C", "type": "reverse of the exchange of groups with methane", "heat_of_reaction_ev": -0.263}
{"reaction": "C#Cc1cc2cc(Cl)cc(S(C)(=O)=O)c2[nH]1 + Cl -> C#Cc1cc2cccc(S(C)(=O)=O)c2[nH]1 + ClCl", "type": "reverse of the chlorination of the aromatic ring", "heat_of_reaction_ev": 1.217}
{"reaction": "C=Cc1cc2cccc(S(C)(=O)=O)c2[nH]1 -> C#Cc1cc2cccc(S(C)(=O)=O)c2[nH]1 + [H][H]", "type": "reverse of the hydrogenation of the C#C bond to C=C", "heat_of_reaction_ev": 1.882}
{"reaction": "CC(=O)c1ccnc([N+](=O)[O-])c1C(=O)O + O -> CC(=O)c1ccncc1C(=O)O + O[N+](=O)[O-]", "type": "reverse of the nitration of the aromatic ring with nitric acid", "heat_of_reaction_ev": 0.971}
{"reaction": "CC(O)c1ccncc1C(=O)O -> CC(=O)c1ccncc1C(=O)O + [H][H]", "type": "reverse of the hydrogenation of the C=O bond", "heat_of_reaction_ev": 0.748}
{"reaction": "COC(C)(O)c1ccncc1C(=O)O -> CC(=O)c1ccncc1C(=O)O + CO", "type": "reverse of the addition of methanol to the carbonyl group", "heat_of_reaction_ev": 0.366}
{"reaction": "CC(=O)c1cc([N+](=O)[O-])ncc1C(=O)O + O -> CC(=O)c1ccncc1C(=O)O + O[N+](=O)[O-]", "type": "reverse of the nitration of the aromatic ring with nitric acid", "heat_of_reaction_ev": 1.147}
{"reaction": "CC(C)(C)C1(Cl)COO1 + Cl -> CC(C)(C)C1COO1 + ClCl", "type": "reverse of the chlorination of a saturated carbon", "heat_of_reaction_ev": 1.392}
{"reaction": "CC(C)(C)C1OOC1Cl + Cl -> CC(C)(C)C1COO1 + ClCl", "type": "reverse of the chlorination of a saturated carbon", "heat_of_reaction_ev": 1.415}
{"reaction": "CC(C)C + CC1COO1 -> CC(C)(C)C1COO1 + C", "type": "reverse of the exchange of groups with methane", "heat_of_reaction_ev": -0.224}
{"reaction": "COc1ccc(CCC=NSC)cc1 -> COc1ccc(C=CC=NSC)cc1 + [H][H]", "type": "reverse of the hydrogenation of the C=C bond", "heat_of_reaction_ev": 0.907}
{"reaction": "CSN=CC=Cc1ccc(OCCl)cc1 + Cl -> COc1ccc(C=CC=NSC)cc1 + ClCl", "type": "reverse of the chlorination of a saturated carbon", "heat_of_reaction_ev": 1.293}
{"reaction": "COc1ccc(C2CC=CCC2C=NSC)cc1 -> COc1ccc(C=CC=NSC)cc1 + C=CC=C", "type": "reverse of the Diels-Alder reaction with 1,3-butadiene", "heat_of_reaction_ev": 1.383}
{"reaction": "COc1ccc(C=CC=NSCCl)cc1 + Cl -> COc1ccc(C=CC=NSC)cc1 + ClCl", "type": "reverse of the chlorination of a saturated carbon", "heat_of_reaction_ev": 1.152}
{"reaction": "O=CC1(Cl)CCCCC1CO + Cl -> O=CC1CCCCC1CO + ClCl", "type": "reverse of the chlorination of a saturated carbon", "heat_of_reaction_ev": 1.352}
{"reaction": "OCC1CCCCC1C(O)O -> O=CC1CCCCC1CO + O", "type": "reverse of the hydration of the carbonyl group", "heat_of_reaction_ev": 0.304}
{"reaction": "N#CC(O)C1CCCCC1CO -> O=CC1CCCCC1CO + C#N", "type": "reverse of the addition of hydrogen cyanide to the carbonyl group", "heat_of_reaction_ev": 0.583}
{"reaction": "C=C1CCCCC1C=O + O -> O=CC1CCCCC1CO", "type": "reverse of the loss of water", "heat_of_reaction_ev": -0.335}
{"reaction": "O=C1CC([SiH3])(Cl)C(=O)O1 + Cl -> O=C1CC([SiH3])C(=O)O1 + ClCl", "type": "reverse of the chlorination of a saturated carbon", "heat_of_reaction_ev": 1.019}
{"reaction": "O=C1OC(=O)C(Cl)C1[SiH3] + Cl -> O=C1CC([SiH3])C(=O)O1 + ClCl", "type": "reverse of the chlorination of a saturated carbon", "heat_of_reaction_ev": 1.034}